Conformers, computed (isolated molecules, atoms numbered as in the SMILES, hydrogens last, ±0.4 kJ/mol):

O=C(O)C1=NNCC1

| conformer | shape | ΔE (kJ/mol) |
| --- | --- | --- |
| 1 | O1-C2-O3-H9 -179°; O1-C2-C4-N5 180°; hydrogen bond O3-H···N5 2.12 Å | 0.0 |
| 2 | O1-C2-O3-H9 0°; O1-C2-C4-N5 177° | 5.4 |
| 3 | O1-C2-O3-H9 0°; O1-C2-C4-N5 3° | 11.8 |

F[C@H]1[C@H](S)CCCCC[C@H]1C(F)(F)F

| conformer | shape | ΔE (kJ/mol) |
| --- | --- | --- |
| 1 | C2-C3-S4-H17 53°; C9-C10-C11-F12 179° | 0.0 |
| 2 | C2-C3-S4-H17 66°; C9-C10-C11-F12 -175° | 2.9 |
| 3 | C2-C3-S4-H17 -75°; C9-C10-C11-F12 -61° | 6.8 |
| 4 | C2-C3-S4-H17 59°; C9-C10-C11-F12 67° | 7.3 |
| 5 | C2-C3-S4-H17 174°; C9-C10-C11-F12 180° | 9.3 |